# Calculated proton affinities (gas phase, 298.15 K, ±2 kJ/mol)

## CC(N)(C#N)c1ccc(N)cc1

ion formed	atom	proton affinity (kJ/mol)
CC([NH3+])(C#N)c1ccc(N)cc1	N	892.1
CC(N)(C#N)c1ccc([NH3+])cc1	N	870.5
CC(N)(C#[NH+])c1ccc(N)cc1	N	827.5

## C=Cc1cncc(OC)c1

ion formed	atom	proton affinity (kJ/mol)
C=Cc1c[nH+]cc(OC)c1	N	950.9
C=Cc1cncc([OH+]C)c1	O	762.1

## CC(=O)Oc1cc(N)cc(OC(C)=O)c1

ion formed	atom	proton affinity (kJ/mol)
CC(=O)Oc1cc([NH3+])cc(OC(C)=O)c1	N	885.5
CC(=O)Oc1cc(N)cc(OC(C)=[OH+])c1	O	872.1